Bond lengths and angles (calculated, isolated molecules, atoms numbered as in the SMILES, hydrogens last)

**O=S(=O)(Nc1cnn[nH]1)[C@@H]1OCCCC[C@H]2COS[C@@H]21**

bond: length (Å)
O1=S2: 1.426
S2=O3: 1.429
S2-N4: 1.637
N4-C5: 1.399
C5:C6: 1.370
C6:N7: 1.362
N7:N8: 1.299
N8:N9: 1.348
S2-C10: 1.808
C10-O11: 1.392
O11-C12: 1.431
C12-C13: 1.521
C13-C14: 1.536
C14-C15: 1.531
C15-C16: 1.520
C16-C17: 1.519
C17-O18: 1.424
O18-S19: 1.671
S19-C20: 1.841
N9:C5: 1.345
C20-C10: 1.539
C20-C16: 1.534

angle: value (degrees)
O1-S2-O3: 121.9
O1-S2-N4: 106.9
O1-S2-C10: 106.8
O3-S2-N4: 106.5
O3-S2-C10: 107.0
N4-S2-C10: 106.9
S2-N4-C5: 122.6
N4-C5-C6: 131.5
N4-C5-N9: 123.8
C6-C5-N9: 104.7
C5-C6-N7: 107.9
C6-N7-N8: 109.4
N7-N8-N9: 107.1
N8-N9-C5: 110.9

**O=S(=O)(Nc1cnn[nH]1)[C@@H]1OCCCC[C@H]2COS[C@H]21**

bond: length (Å)
O1=S2: 1.423
S2=O3: 1.431
S2-N4: 1.647
N4-C5: 1.398
C5:C6: 1.371
C6:N7: 1.362
N7:N8: 1.299
N8:N9: 1.347
S2-C10: 1.810
C10-O11: 1.396
O11-C12: 1.434
C12-C13: 1.519
C13-C14: 1.531
C14-C15: 1.538
C15-C16: 1.535
C16-C17: 1.525
C17-O18: 1.424
O18-S19: 1.679
S19-C20: 1.832
N9:C5: 1.347
C20-C10: 1.512
C20-C16: 1.541

angle: value (degrees)
O1-S2-O3: 122.4
O1-S2-N4: 105.6
O1-S2-C10: 107.2
O3-S2-N4: 106.2
O3-S2-C10: 108.4
N4-S2-C10: 106.0
S2-N4-C5: 121.8
N4-C5-C6: 131.8
N4-C5-N9: 123.5
C6-C5-N9: 104.6
C5-C6-N7: 108.0
C6-N7-N8: 109.4
N7-N8-N9: 107.3
N8-N9-C5: 110.8

**O=C(/C=C\OC(F)(F)F)OCCF**

bond: length (Å)
O1=C2: 1.205
C2-C3: 1.472
C3=C4: 1.332
C4-O5: 1.366
O5-C6: 1.354
C6-F7: 1.312
C6-F8: 1.332
C6-F9: 1.332
C2-O10: 1.349
O10-C11: 1.431
C11-C12: 1.503
C12-F13: 1.385

angle: value (degrees)
O1-C2-C3: 126.6
O1-C2-O10: 123.9
C3-C2-O10: 109.5
C2-C3-C4: 124.9
C3-C4-O5: 122.4
C4-O5-C6: 115.3
O5-C6-F7: 107.8
O5-C6-F8: 111.9
O5-C6-F9: 111.9
F7-C6-F8: 109.1
F7-C6-F9: 109.1
F8-C6-F9: 107.1
C2-O10-C11: 115.1
O10-C11-C12: 111.7